Calculated positions (Å), relaxed molecules. Atoms in no particular order

25
C6H15N2OP
H 2.418 1.998 -0.890
H -0.897 -2.392 -1.654
C -0.028 -2.413 -1.001
H 0.425 -2.927 1.052
H -1.673 3.305 0.126
C -0.431 -2.908 0.379
H -0.047 2.028 -1.589
C -0.255 0.020 -1.006
H -1.191 -2.253 0.802
N 1.907 1.191 -1.223
O -1.477 -0.027 -1.070
H 2.057 1.127 -2.223
C 0.394 0.665 1.877
P 0.344 2.129 0.773
C -1.448 2.497 0.822
H 0.715 -3.075 -1.446
N 0.529 -1.075 -0.980
H -0.842 -3.915 0.316
H -2.046 1.625 0.562
C 0.483 1.342 -0.920
H -1.698 2.839 1.827
H 1.361 0.170 1.791
H 0.284 1.013 2.904
H -0.400 -0.050 1.658
H 1.519 -0.913 -0.887

Bonds of each atom but hydrogen, with their lengths:
C3: H2 1.087, C6 1.520, H16 1.090, N17 1.449
C6: C3 1.520, H4 1.089, H9 1.089, H18 1.089
C8: O11 1.225, N17 1.347, C20 1.516
N10: H1 1.012, H12 1.013, C20 1.464
O11: C8 1.225
C13: P14 1.834, H22 1.090, H23 1.090, H24 1.091
P14: C13 1.834, C15 1.830, C20 1.872
C15: H5 1.090, P14 1.830, H19 1.089, H21 1.091
N17: C3 1.449, C8 1.347, H25 1.007
C20: H7 1.095, C8 1.516, N10 1.464, P14 1.872

Double bond: C8=O11

C20 [C@H]: H7, N10, P14 anticlockwise seen from C8

SMILES: CCNC(=O)[C@H](N)P(C)C

Atoms in the order of the SMILES: C6, C3, N17, C8, O11, C20, N10, P14, C15, C13

---

25
C10H14O
C -0.130 0.303 0.172
C -0.672 -0.027 1.559
H 0.077 -0.603 2.116
H 1.201 -1.370 0.015
H 1.783 0.974 0.887
C 0.153 -2.243 -2.234
C -0.644 -2.035 -0.927
C 0.368 -0.931 -0.543
O 0.861 3.727 0.672
H 1.787 -0.665 -2.301
H 1.363 1.645 -0.689
C 0.744 -0.829 -2.040
H -0.405 -2.442 -3.145
H -1.551 -0.669 1.479
H 0.918 -3.007 -2.110
H 0.129 -0.074 -2.534
C 0.958 1.367 0.283
H -0.956 0.724 -0.415
H -1.706 1.098 3.169
H -0.765 -2.884 -0.257
C -1.019 1.207 2.338
C -0.523 2.418 2.052
C 0.459 2.619 0.969
H -0.806 3.299 2.613
H -1.623 -1.599 -1.130

Bonds of each atom but hydrogen, with their lengths:
C1: C2 1.525, C8 1.511, C17 1.526, H18 1.097
C2: C1 1.525, H3 1.097, H14 1.091, C21 1.500
C6: C7 1.545, C12 1.545, H13 1.087, H15 1.088
C7: C6 1.545, C8 1.546, H20 1.088, H25 1.091
C8: C1 1.511, H4 1.095, C7 1.546, C12 1.547
O9: C23 1.216
C12: C6 1.545, C8 1.547, H10 1.088, H16 1.092
C17: C1 1.526, H5 1.095, H11 1.089, C23 1.512
C21: C2 1.500, H19 1.084, C22 1.340
C22: C21 1.340, C23 1.476, H24 1.082
C23: O9 1.216, C17 1.512, C22 1.476

Double bonds: O9=C23, C21=C22

C1 [C@H]: H18, C8, C17 anticlockwise seen from C2

SMILES: O=C1C=CC[C@H](C2CCC2)C1

Atoms in the order of the SMILES: O9, C23, C22, C21, C2, C1, C8, C12, C6, C7, C17

---

24
C7H12N2O3
C -1.233 0.136 -1.600
N -2.183 -2.684 -0.709
H -1.852 2.070 -0.883
H -0.143 2.239 0.925
C -0.025 1.513 0.119
H -0.372 -1.818 -1.928
H -2.040 0.775 0.287
H 1.498 0.147 3.108
H 3.111 0.744 2.906
H 0.624 1.969 -0.633
C 0.673 0.257 0.648
H 0.071 -0.173 1.453
H -0.652 0.559 -2.424
H -2.206 -0.150 -2.002
H 1.490 -0.365 -1.228
C 2.047 0.628 1.173
O -1.305 -1.769 -0.097
O 2.931 1.026 0.437
H 1.281 -1.691 -0.087
C -1.379 1.170 -0.489
N 2.219 0.505 2.514
O -2.870 -3.207 0.088
C 0.824 -0.777 -0.468
C -0.509 -1.107 -1.112

Bonds of each atom but hydrogen, with their lengths:
C1: H13 1.093, H14 1.091, C20 1.525, C24 1.519
N2: O17 1.408, O22 1.175
C5: H4 1.091, H10 1.093, C11 1.531, C20 1.523
C11: C5 1.531, H12 1.093, C16 1.517, C23 1.529
C16: C11 1.517, O18 1.217, N21 1.358
O17: N2 1.408, C24 1.450
O18: C16 1.217
C20: C1 1.525, H3 1.090, C5 1.523, H7 1.093
N21: H8 1.000, H9 1.003, C16 1.358
O22: N2 1.175
C23: C11 1.529, H15 1.091, H19 1.091, C24 1.517
C24: C1 1.519, H6 1.091, O17 1.450, C23 1.517

Double bonds: N2=O22, C16=O18

C24 [C@H]: H6, O17, C23 anticlockwise seen from C1

SMILES: NC(=O)[C@H]1CCC[C@H](ON=O)C1

Atoms in the order of the SMILES: N21, C16, O18, C11, C5, C20, C1, C24, O17, N2, O22, C23

---

21
C11H7F3
H 0.487 -2.632 -2.754
F -0.301 0.494 -2.904
C -1.480 0.423 3.145
C -0.650 0.538 1.984
H -1.090 -1.440 1.291
H -0.011 2.536 2.431
F 1.735 -0.026 -3.373
H -2.797 0.241 4.982
C 0.439 -1.666 -2.273
C 0.250 -0.431 -0.053
C 0.066 1.713 1.738
H 1.625 0.824 -1.134
C 0.494 -0.525 -3.237
C 0.312 -1.600 -0.943
H 1.446 2.705 0.436
C 0.878 1.803 0.615
H 0.225 -2.554 -0.436
C 0.974 0.743 -0.276
C -0.542 -0.529 1.091
C -2.180 0.325 4.122
F 0.115 -0.941 -4.451

Bonds of each atom but hydrogen, with their lengths:
F2: C13 1.335
C3: C4 1.432, C20 1.206
C4: C3 1.432, C11 1.398, C19 1.396
F7: C13 1.344
C9: H1 1.080, C13 1.495, C14 1.338
C10: C14 1.471, C18 1.397, C19 1.395
C11: C4 1.398, H6 1.079, C16 1.389
C13: F2 1.335, F7 1.344, C9 1.495, F21 1.338
C14: C9 1.338, C10 1.471, H17 1.084
C16: C11 1.389, H15 1.081, C18 1.388
C18: C10 1.397, H12 1.080, C16 1.388
C19: C4 1.396, H5 1.082, C10 1.395
C20: C3 1.206, H8 1.062
F21: C13 1.338

Double bond: C9=C14
Triple bond: C3#C20
Aromatic bonds: C4:C11, C4:C19, C10:C18, C10:C19, C11:C16, C16:C18

C14=C9 Z: C10 and C13 on the same side

SMILES: C#Cc1cccc(/C=C\C(F)(F)F)c1

Atoms in the order of the SMILES: C20, C3, C4, C11, C16, C18, C10, C14, C9, C13, F21, F7, F2, C19